Computed electron affinities of radicals (gas phase, 298.15 K, ±3 kJ/mol):

{"radical": "C[N]C12CCC1CCCCCC2C(C)(C)C", "anion": "C[N-]C12CCC1CCCCCC2C(C)(C)C", "electron_affinity_kj_per_mol": 109}
{"radical": "C[N]C12CCCC1CC2", "anion": "C[N-]C12CCCC1CC2", "electron_affinity_kj_per_mol": 81}
{"radical": "C[N]C12CCCCC13CNC3COCC2", "anion": "C[N-]C12CCCCC13CNC3COCC2", "electron_affinity_kj_per_mol": 124}
{"radical": "CNC12CCCCC13C[N]C3COCC2", "anion": "CNC12CCCCC13C[N-]C3COCC2", "electron_affinity_kj_per_mol": 93}
{"radical": "CNC12CC[N]C(C)(N(C)C)CC1CSCC2", "anion": "CNC12CC[N-]C(C)(N(C)C)CC1CSCC2", "electron_affinity_kj_per_mol": 133}
{"radical": "CNC1C(B([O])O)CCC1(O)N(O)C=O", "anion": "CNC1C(B([O-])O)CCC1(O)N(O)C=O", "electron_affinity_kj_per_mol": 345}
{"radical": "CNC1C(B(O)O)CCC1(O)N([O])C=O", "anion": "CNC1C(B(O)O)CCC1(O)N([O-])C=O", "electron_affinity_kj_per_mol": 252}
{"radical": "C[N]C1C(CO)(OC)C1(Br)C(F)(F)B(O)O", "anion": "C[N-]C1C(CO)(OC)C1(Br)C(F)(F)B(O)O", "electron_affinity_kj_per_mol": 166}
{"radical": "CNC1C(C[O])(OC)C1(Br)C(F)(F)B(O)O", "anion": "CNC1C(C[O-])(OC)C1(Br)C(F)(F)B(O)O", "electron_affinity_kj_per_mol": 246}
{"radical": "CNC1C(CO)(OC)C1(Br)C(F)(F)B([O])O", "anion": "CNC1C(CO)(OC)C1(Br)C(F)(F)B([O-])O", "electron_affinity_kj_per_mol": 382}
{"radical": "CNC1[C](C=O)C1O", "anion": "CNC1[C-](C=O)C1O", "electron_affinity_kj_per_mol": 215}